# Deprotonation enthalpies (calculated, isolated molecules, 298.15 K, ±0.02 eV)

## CC(C)(C)c1ccc(C(N)=O)s1

{"ion_formed": "CC(C)(C)c1ccc(C([NH-])=O)s1", "atom": "N", "deprotonation_enthalpy_ev": 15.293}

## NC(=O)C1CC(C(=O)O)C(=O)O1

{"ion_formed": "NC(=O)C1CC(C(=O)[O-])C(=O)O1", "atom": "O", "deprotonation_enthalpy_ev": 13.977}
{"ion_formed": "NC(=O)C1C[C-](C(=O)O)C(=O)O1", "atom": "C", "deprotonation_enthalpy_ev": 14.124}
{"ion_formed": "[NH-]C(=O)C1CC(C(=O)O)C(=O)O1", "atom": "N", "deprotonation_enthalpy_ev": 14.706}
{"ion_formed": "NC(=O)[C-]1CC(C(=O)O)C(=O)O1", "atom": "C", "deprotonation_enthalpy_ev": 15.421}

## COC1COC(OC(C)=O)C1

{"ion_formed": "[CH2-]C(=O)OC1CC(OC)CO1", "atom": "C", "deprotonation_enthalpy_ev": 15.901}